Electron affinities of radicals (computed, isolated molecules, 298.15 K, machine-learned potential, ±0.6 kcal/mol)

{"radical": "O=C(NC1CCC2OCCCCC2[N]O1)c1ncsn1", "anion": "O=C(NC1CCC2OCCCCC2[N-]O1)c1ncsn1", "electron_affinity_kcal_per_mol": 32.7}
{"radical": "CC(=O)[CH]C#CCC(C)C", "anion": "CC(=O)[CH-]C#CCC(C)C", "electron_affinity_kcal_per_mol": 44.6}
{"radical": "[CH2]C(=O)CC#CCC(C)C", "anion": "[CH2-]C(=O)CC#CCC(C)C", "electron_affinity_kcal_per_mol": 45.9}
{"radical": "O=C([N]C1CCC2OCCCCC2NO1)c1ncsn1", "anion": "O=C([N-]C1CCC2OCCCCC2NO1)c1ncsn1", "electron_affinity_kcal_per_mol": 70.9}